**Effects of one substituent, computed (gas phase, 298.15 K, ±2 kJ/mol)**

Bond dissociation enthalpy

substituent: molecule | product | bond dissociation enthalpy (kJ/mol)
- carboxy: O=C(O)C(c1ccccc1)C(F)F | O=C(O)C(c1[c]cccc1)C(F)F + [H] | 474.1
- H: FC(F)Cc1ccccc1 | FC(F)Cc1[c]cccc1 + [H] | 473.9
- 4-cyanophenyl: N#Cc1ccc(C(c2ccccc2)C(F)F)cc1 | N#Cc1ccc(C(c2[c]cccc2)C(F)F)cc1 + [H] | 472.3
- cyclopropyl: FC(F)C(c1ccccc1)C1CC1 | FC(F)C(c1[c]cccc1)C1CC1 + [H] | 468.0
- phenoxy: FC(F)C(Oc1ccccc1)c1ccccc1 | FC(F)C(Oc1ccccc1)c1[c]cccc1 + [H] | 473.4
- 2-furyl: FC(F)C(c1ccccc1)c1ccco1 | FC(F)C(c1[c]cccc1)c1ccco1 + [H] | 471.9

- H: CC=C=CN | C[C]=C=CN + [H] | 348.0
- methoxy: COCC=C=CN | COC[C]=C=CN + [H] | 353.5
- 4-aminophenyl: NC=C=CCc1ccc(N)cc1 | NC=C=[C]Cc1ccc(N)cc1 + [H] | 351.6
- 2-hydroxyethyl: NC=C=CCCCO | NC=C=[C]CCCO + [H] | 351.9
- amino: NC=C=CCN | NC=C=[C]CN + [H] | 354.5
- carbamoyl: NC=C=CCC(N)=O | NC=C=[C]CC(N)=O + [H] | 342.7

Exchange of bromine for amino with N

substituent: molecule | product | reaction enthalpy (kJ/mol)
- phenoxy: CCC(Br)Oc1ccccc1 | CCC(N)Oc1ccccc1 + Br | 0.8
- isopropyl: CCC(Br)C(C)C | CCC(N)C(C)C + Br | 28.8
- cyclopropyl: CCC(Br)C1CC1 | CCC(N)C1CC1 + Br | 24.3
- acetyl: CCC(Br)C(C)=O | CCC(N)C(C)=O + Br | 15.2
- methoxy: CCC(Br)OC | CCC(N)OC + Br | 11.8
- acetoxy: CCC(Br)OC(C)=O | CCC(N)OC(C)=O + Br | -6.4
- amino: CCC(N)Br | CCC(N)N + Br | 28.5
- fluoromethyl: CCC(Br)CF | CCC(N)CF + Br | 18.0
- 4-methoxyphenyl: CCC(Br)c1ccc(OC)cc1 | CCC(N)c1ccc(OC)cc1 + Br | 20.1
- cyanomethyl: CCC(Br)CC#N | CCC(N)CC#N + Br | 13.4
- bromo: CCC(Br)Br | CCC(N)Br + Br | -17.8
- 4-nitrophenyl: CCC(Br)c1ccc([N+](=O)[O-])cc1 | CCC(N)c1ccc([N+](=O)[O-])cc1 + Br | 15.3
- 4-cyanophenyl: CCC(Br)c1ccc(C#N)cc1 | CCC(N)c1ccc(C#N)cc1 + Br | 15.7
- chloromethyl: CCC(Br)CCl | CCC(N)CCl + Br | 17.6
- vinyl: C=CC(Br)CC | C=CC(N)CC + Br | 22.0
- methoxymethyl: CCC(Br)COC | CCC(N)COC + Br | 18.8
- nitro: CCC(Br)[N+](=O)[O-] | CCC(N)[N+](=O)[O-] + Br | -22.9
- trifluoromethyl: CCC(Br)C(F)(F)F | CCC(N)C(F)(F)F + Br | 0.2
- hydroxy: CCC(O)Br | CCC(N)O + Br | 7.2
- tert-butyl: CCC(Br)C(C)(C)C | CCC(N)C(C)(C)C + Br | 26.5
- 4-(trifluoromethyl)phenyl: CCC(Br)c1ccc(C(F)(F)F)cc1 | CCC(N)c1ccc(C(F)(F)F)cc1 + Br | 16.6
- fluoro: CCC(F)Br | CCC(N)F + Br | -20.6
- difluoromethyl: CCC(Br)C(F)F | CCC(N)C(F)F + Br | 8.5
- allyl: C=CCC(Br)CC | C=CCC(N)CC + Br | 20.0
- ethynyl: C#CC(Br)CC | C#CC(N)CC + Br | 12.4
- chloro: CCC(Cl)Br | CCC(N)Cl + Br | -16.1
- 4-aminophenyl: CCC(Br)c1ccc(N)cc1 | CCC(N)c1ccc(N)cc1 + Br | 21.7
- hydroxymethyl: CCC(Br)CO | CCC(N)CO + Br | 19.4
- cyano: CCC(Br)C#N | CCC(N)C#N + Br | 2.6
- carboxymethyl: CCC(Br)CC(=O)O | CCC(N)CC(=O)O + Br | 15.1
- 4-chlorophenyl: CCC(Br)c1ccc(Cl)cc1 | CCC(N)c1ccc(Cl)cc1 + Br | 17.8
- dihydroxyboryl: CCC(Br)B(O)O | CCC(N)B(O)O + Br | 28.3
- isopropenyl: C=C(C)C(Br)CC | C=C(C)C(N)CC + Br | 23.5
- 4-fluorophenyl: CCC(Br)c1ccc(F)cc1 | CCC(N)c1ccc(F)cc1 + Br | 18.2
- propynyl: CC#CC(Br)CC | CC#CC(N)CC + Br | 15.7
- carboxy: CCC(Br)C(=O)O | CCC(N)C(=O)O + Br | 6.4
- methoxycarbonyl: CCC(Br)C(=O)OC | CCC(N)C(=O)OC + Br | 8.8
- 2-oxopropyl: CCC(Br)CC(C)=O | CCC(N)CC(C)=O + Br | 17.4
- methylthio: CCC(Br)SC | CCC(N)SC + Br | 16.2
- phenyl: CCC(Br)c1ccccc1 | CCC(N)c1ccccc1 + Br | 19.4